Computed positions (Å) and forces (eV/Å, ±0.009), a distorted molecule. Atoms in the order of the SMILES, hydrogens last

CC(C)(C)/C(O)=C\C(=O)C[C@H]1CO1

Energy above the relaxed shape: 0.239 eV

atom x y z Fx Fy Fz
C1 2.745 -1.672 1.558 -0.079 -0.086 -0.304
C2 1.774 -0.847 0.710 -0.454 0.236 -0.608
C3 2.341 0.571 0.580 0.001 0.029 0.059
C4 1.599 -1.471 -0.716 3.657 -3.239 3.314
C5 0.406 -0.786 1.367 0.016 0.037 0.054
O6 0.375 -1.477 2.532 0.006 -0.006 -0.007
C7 -0.730 -0.162 0.960 0.000 -0.015 0.021
C8 -1.007 0.642 -0.229 0.020 0.022 -0.006
O9 -0.216 0.906 -1.120 -0.015 0.001 0.010
C10 -2.431 1.166 -0.297 -0.015 -0.001 0.009
C11 -2.677 2.002 -1.514 0.008 -0.007 -0.005
C12 -3.218 1.416 -2.733 0.006 -0.003 -0.009
O13 -4.053 2.187 -1.861 -0.011 0.006 0.006
H14 2.406 -2.698 1.680 0.003 -0.023 0.006
H15 3.708 -1.686 1.050 0.029 -0.011 -0.003
H16 2.885 -1.240 2.547 -0.034 0.020 -0.048
H17 3.331 0.512 0.125 0.006 -0.001 -0.005
H18 2.448 1.029 1.563 0.011 0.029 0.018
H19 1.713 1.198 -0.045 0.005 -0.005 0.013
H20 0.990 -0.959 -1.321 -2.198 1.867 -2.151
H21 2.641 -1.555 -1.124 -0.908 0.252 0.008
H22 1.286 -2.537 -0.560 -0.054 0.901 -0.359
H23 -0.508 -1.415 2.908 -0.010 0.002 0.003
H24 -1.586 -0.271 1.621 0.007 -0.001 -0.010
H25 -2.637 1.744 0.609 0.007 -0.008 -0.008
H26 -3.125 0.322 -0.286 -0.001 -0.004 0.000
H27 -2.071 2.894 -1.611 0.006 0.009 0.000
H28 -3.437 0.356 -2.754 -0.007 -0.002 0.001
H29 -3.006 1.877 -3.688 -0.001 -0.002 0.001